**Conformers, calculated (gas phase, atoms numbered as in the SMILES, hydrogens last, ±0.1 kcal/mol)**

**O=C[C@@H](/C=C/CC(=O)O)c1ccc(F)cc1**

conformer: shape | energy above the lowest (kcal/mol)
- 1: O1-C2-C3-C4 -1°; C2-C3-C4-C5 135°; C4-C5-C6-C7 122°; C5-C6-C7-O8 5°; C6-C7-O9-H23 -180° | 0.00
- 2: O1-C2-C3-C4 -9°; C2-C3-C4-C5 -124°; C4-C5-C6-C7 128°; C5-C6-C7-O8 11°; C6-C7-O9-H23 -179° | 0.38
- 3: O1-C2-C3-C4 -12°; C2-C3-C4-C5 -124°; C4-C5-C6-C7 -131°; C5-C6-C7-O8 -14°; C6-C7-O9-H23 178° | 0.52
- 4: O1-C2-C3-C4 -4°; C2-C3-C4-C5 133°; C4-C5-C6-C7 -117°; C5-C6-C7-O8 120°; C6-C7-O9-H23 180° | 0.58
- 5: O1-C2-C3-C4 -2°; C2-C3-C4-C5 133°; C4-C5-C6-C7 117°; C5-C6-C7-O8 -134°; C6-C7-O9-H23 179° | 0.77

**O=C[C@@H](/C=C\CC(=O)O)c1ccc(F)cc1**

- 1: O1-C2-C3-C4 -5°; C2-C3-C4-C5 -119°; C4-C5-C6-C7 -83°; C5-C6-C7-O8 100°; C6-C7-O9-H23 176° | 0.00
- 2: O1-C2-C3-C4 2°; C2-C3-C4-C5 179°; C4-C5-C6-C7 -106°; C5-C6-C7-O8 -15°; C6-C7-O9-H23 179° | 0.26
- 3: O1-C2-C3-C4 -4°; C2-C3-C4-C5 -179°; C4-C5-C6-C7 -97°; C5-C6-C7-O8 145°; C6-C7-O9-H23 -178° | 0.88
- 4: O1-C2-C3-C4 112°; C2-C3-C4-C5 -65°; C4-C5-C6-C7 102°; C5-C6-C7-O8 -6°; C6-C7-O9-H23 178° | 0.90
- 5: O1-C2-C3-C4 110°; C2-C3-C4-C5 -70°; C4-C5-C6-C7 119°; C5-C6-C7-O8 0°; C6-C7-O9-H23 179° | 1.07

**O=C[C@@H](/C=C/CC(=O)O)c1ccncc1**

- 1: O1-C2-C3-C4 0°; C2-C3-C4-C5 140°; C4-C5-C6-C7 -123°; C5-C6-C7-O8 -3°; C6-C7-O9-H22 179° | 0.00
- 2: O1-C2-C3-C4 -6°; C2-C3-C4-C5 -122°; C4-C5-C6-C7 128°; C5-C6-C7-O8 11°; C6-C7-O9-H22 -179° | 0.12
- 3: O1-C2-C3-C4 -11°; C2-C3-C4-C5 -125°; C4-C5-C6-C7 -131°; C5-C6-C7-O8 -12°; C6-C7-O9-H22 179° | 0.24
- 4: O1-C2-C3-C4 92°; C2-C3-C4-C5 126°; C4-C5-C6-C7 123°; C5-C6-C7-O8 4°; C6-C7-O9-H22 -180° | 0.31
- 5: O1-C2-C3-C4 125°; C2-C3-C4-C5 -122°; C4-C5-C6-C7 116°; C5-C6-C7-O8 -6°; C6-C7-O9-H22 179° | 0.48

**O=C[C@@H](/C=C\CC(=O)O)c1ccncc1**

- 1: O1-C2-C3-C4 -5°; C2-C3-C4-C5 -119°; C4-C5-C6-C7 -83°; C5-C6-C7-O8 98°; C6-C7-O9-H22 177° | 0.00
- 2: O1-C2-C3-C4 -2°; C2-C3-C4-C5 170°; C4-C5-C6-C7 66°; C5-C6-C7-O8 -24°; C6-C7-O9-H22 177° | 0.29
- 3: O1-C2-C3-C4 107°; C2-C3-C4-C5 -107°; C4-C5-C6-C7 -82°; C5-C6-C7-O8 93°; C6-C7-O9-H22 177° | 0.96
- 4: O1-C2-C3-C4 25°; C2-C3-C4-C5 -79°; C4-C5-C6-C7 122°; C5-C6-C7-O8 118°; C6-C7-O9-H22 -2°; hydrogen bond O9-H···O1 1.86 Å | 1.31

**O=C[C@@H](/C=C/CCO)B(O)O**

- 1: O1-C2-C3-C4 -168°; C2-C3-C4-C5 -121°; C4-C5-C6-C7 100°; C5-C6-C7-O8 59°; C6-C7-O8-H20 -74°; hydrogen bond O11-H···O1 1.92 Å | 0.00
- 2: O1-C2-C3-C4 -12°; C2-C3-C4-C5 -140°; C4-C5-C6-C7 98°; C5-C6-C7-O8 -62°; C6-C7-O8-H20 55°; hydrogen bond O8-H···O11 2.24 Å | 2.01
- 3: O1-C2-C3-C4 137°; C2-C3-C4-C5 -123°; C4-C5-C6-C7 115°; C5-C6-C7-O8 180°; C6-C7-O8-H20 -64° | 3.47
- 4: O1-C2-C3-C4 138°; C2-C3-C4-C5 68°; C4-C5-C6-C7 111°; C5-C6-C7-O8 62°; C6-C7-O8-H20 -73° | 6.61

**O=C[C@@H](/C=C\CCO)B(O)O**

- 1: O1-C2-C3-C4 -14°; C2-C3-C4-C5 64°; C4-C5-C6-C7 -118°; C5-C6-C7-O8 180°; C6-C7-O8-H20 -75° | 0.00
- 2: O1-C2-C3-C4 176°; C2-C3-C4-C5 -151°; C4-C5-C6-C7 98°; C5-C6-C7-O8 174°; C6-C7-O8-H20 65°; hydrogen bond O11-H···O1 2.03 Å | 0.57
- 3: O1-C2-C3-C4 135°; C2-C3-C4-C5 -151°; C4-C5-C6-C7 102°; C5-C6-C7-O8 -64°; C6-C7-O8-H20 58° | 1.36
- 4: O1-C2-C3-C4 135°; C2-C3-C4-C5 -124°; C4-C5-C6-C7 -132°; C5-C6-C7-O8 -61°; C6-C7-O8-H20 -68° | 3.63
- 5: O1-C2-C3-C4 137°; C2-C3-C4-C5 -139°; C4-C5-C6-C7 91°; C5-C6-C7-O8 176°; C6-C7-O8-H20 177° | 5.41